Enthalpies of isomers (computed, gas phase, 298.15 K)

C13H20FN3O2S (±1.3 kJ/mol):

isomer: enthalpy above the lowest of these (kJ/mol)
- C#C[C@@H]1CC[C@H](CS[C@@H]2C[C@@H](F)[C@H]([N+](=O)[O-])N2)[C@H](N)C1: 18.8
- C#C[C@@H]1CC[C@H](CS[C@H]2C[C@@H](F)[C@H]([N+](=O)[O-])N2)[C@@H](N)C1: 17.6
- C#C[C@@H]1CC[C@H](CS[C@@H]2C[C@@H](F)[C@@H]([N+](=O)[O-])N2)[C@@H](N)C1: 13.7
- C#C[C@@H]1CC[C@@H](CS[C@H]2C[C@H](F)[C@@H]([N+](=O)[O-])N2)[C@H](N)C1: 0.0

C5H5F3OS (±0.8 kJ/mol):

- FC(F)(F)O/C=C/C=C/S: 3.0
- FC(F)(F)O/C=C/C=C\S: 2.7
- FC(F)(F)O/C=C\C=C/S: 0.1
- FC(F)(F)O/C=C\C=C\S: 0.0

C8H7F3N4O3 (±1.2 kJ/mol):

- O=C(OC(F)(F)F)[C@@H]1C[C@H](/N=C\n2cncn2)O1: 29.5
- O=C(OC(F)(F)F)[C@@H]1C[C@@H](/N=C\n2cncn2)O1: 26.6
- O=C(OC(F)(F)F)[C@@H]1C[C@@H](/N=C/n2cncn2)O1: 3.4
- O=C(OC(F)(F)F)[C@@H]1C[C@H](/N=C/n2cncn2)O1: 0.0

C5H9ClO2S (±0.8 kJ/mol):

- C[S@@](=O)CC[C@H](Cl)C=O: 0.6
- C[S@@](=O)CC[C@@H](Cl)C=O: 0.0

C11H13NO2 (±3 kJ/mol):

- NC[C@@H]1COC(=O)[C@H]1c1ccccc1: 30.5
- C[C@@H]1COC(=O)[C@H]1c1ccc(N)cc1: 0.0

C16H27NO4S2 (±1.4 kJ/mol):

- CS(=O)(=O)[C@@H]1C[C@@]23CCCC[C@@H]2C[C@@H](C(=O)O)SCC[C@H]3CN1: 32.6
- CS(=O)(=O)[C@@H]1C[C@@]23CCCC[C@H]2C[C@@H](C(=O)O)SCC[C@H]3CN1: 32.1
- CS(=O)(=O)[C@@H]1C[C@]23CCCC[C@@H]2C[C@H](C(=O)O)SCC[C@@H]3CN1: 10.5
- CS(=O)(=O)[C@@H]1C[C@]23CCCC[C@@H]2C[C@H](C(=O)O)SCC[C@H]3CN1: 0.0

C8H15NS (±0.8 kJ/mol):

- CSCN(C)/C=C\C1CC1: 14.9
- CSCN(C)/C=C/C1CC1: 0.0

C7H13NO (±0.8 kJ/mol):

- NC/C=C(/O)CC1CC1: 23.5
- NC/C=C(\O)CC1CC1: 0.0